# Isomers, calculated (gas phase, 298.15 K)

## C8H17N (±1.7 kJ/mol)

isomer: relative enthalpy (kJ/mol)
- CN[C@@H]1CCC[C@H](C)C1: 0
- CC(C)(C)[C@@H]1CCNC1: 18
- CC(C)(C)N1CCCC1: 31
- CC(C)[C@@H]1CCN(C)C1: 32
- CC[C@@H]1CCN(CC)C1: 34

## C11H15BO3 (±1 kJ/mol)

- C=C[C@@H](C[C@H](C=C)c1ccco1)B(O)O: 0
- C=C[C@H](C[C@H](C=C)B(O)O)c1ccco1: 8

## C8H16S (±0.8 kJ/mol)

- CC[C@@H]1CCCC[C@H]1S: 0
- CC[C@@H]1CCCC[C@@H]1S: 1

## C13H14O2 (±1 kJ/mol)

- COc1ccc(/C=C/C=C/C=C/O)cc1: 0
- COc1ccc(/C=C/C=C/C=C\O)cc1: 1
- COc1ccc(/C=C/C=C\C=C\O)cc1: 5
- COc1ccc(/C=C/C=C\C=C/O)cc1: 6